## Conformers, computed (gas phase, atoms numbered as in the SMILES, hydrogens last, ±0.1 kcal/mol)

### CCc1nc(C)c[nH]1

| conformer | shape | relative energy (kcal/mol) |
| --- | --- | --- |
| 1 | C1-C2-C3-N4 -45° | 0.00 |
| 2 | C1-C2-C3-N4 88° | 0.09 |

### C/C(C[S@@](C)=O)=N/O

| conformer | shape | relative energy (kcal/mol) |
| --- | --- | --- |
| 1 | C1-C2-C3-S4 -78°; C2-C3-S4-C5 -57°; C2-N7-O8-H17 176° | 0.00 |
| 2 | C1-C2-C3-S4 89°; C2-C3-S4-C5 -178°; C2-N7-O8-H17 180° | 1.34 |
| 3 | C1-C2-C3-S4 76°; C2-C3-S4-C5 74°; C2-N7-O8-H17 -176° | 1.40 |
| 4 | C1-C2-C3-S4 -109°; C2-C3-S4-C5 60°; C2-N7-O8-H17 179° | 2.58 |

### C/C(C[S@@](C)=O)=N\O

| conformer | shape | relative energy (kcal/mol) |
| --- | --- | --- |
| 1 | C1-C2-C3-S4 -72°; C2-C3-S4-C5 -60°; C2-N7-O8-H17 -177° | 0.00 |
| 2 | C1-C2-C3-S4 71°; C2-C3-S4-C5 76°; C2-N7-O8-H17 178° | 0.64 |
| 3 | C1-C2-C3-S4 70°; C2-C3-S4-C5 179°; C2-N7-O8-H17 180° | 0.85 |
| 4 | C1-C2-C3-S4 -98°; C2-C3-S4-C5 60°; C2-N7-O8-H17 -179° | 2.19 |

### Cc1ccc(/C=C/C=C\C=C/CO)cc1

| conformer | shape | relative energy (kcal/mol) |
| --- | --- | --- |
| 1 | C4-C5-C6-C7 -177°; C6-C7-C8-C9 -179°; C8-C9-C10-C11 178°; C10-C11-C12-O13 122°; C11-C12-O13-H29 -55° | 0.00 |
| 2 | C4-C5-C6-C7 -8°; C6-C7-C8-C9 179°; C8-C9-C10-C11 -178°; C10-C11-C12-O13 -65°; C11-C12-O13-H29 -42° | 1.02 |
| 3 | C4-C5-C6-C7 2°; C6-C7-C8-C9 176°; C8-C9-C10-C11 -50°; C10-C11-C12-O13 -132°; C11-C12-O13-H29 60° | 1.63 |
| 4 | C4-C5-C6-C7 -172°; C6-C7-C8-C9 -168°; C8-C9-C10-C11 56°; C10-C11-C12-O13 -122°; C11-C12-O13-H29 83° | 2.00 |
| 5 | C4-C5-C6-C7 -177°; C6-C7-C8-C9 -174°; C8-C9-C10-C11 51°; C10-C11-C12-O13 138°; C11-C12-O13-H29 176° | 2.34 |

### c1cnc(COc2ncnc3ncnnc23)nn1

| conformer | shape | relative energy (kcal/mol) |
| --- | --- | --- |
| 1 | N3-C4-C5-O6 3°; C4-C5-O6-C7 72°; C5-O6-C7-N8 5° | 0.00 |
| 2 | N3-C4-C5-O6 179°; C4-C5-O6-C7 74°; C5-O6-C7-N8 5° | 0.10 |
| 3 | N3-C4-C5-O6 71°; C4-C5-O6-C7 -176°; C5-O6-C7-N8 0° | 1.30 |

### CC[C@@H]1C[C@@H](O)CCCC[C@@H]1[N+](=O)[O-]

| conformer | shape | relative energy (kcal/mol) |
| --- | --- | --- |
| 1 | C1-C2-C3-C4 -172°; C4-C5-O6-H24 -55°; C10-C11-N12-O13 125° | 0.00 |
| 2 | C1-C2-C3-C4 -64°; C4-C5-O6-H24 -56°; C10-C11-N12-O13 -57° | 0.44 |
| 3 | C1-C2-C3-C4 -173°; C4-C5-O6-H24 -170°; C10-C11-N12-O13 -53° | 0.62 |
| 4 | C1-C2-C3-C4 -171°; C4-C5-O6-H24 76°; C10-C11-N12-O13 -64° | 1.52 |
| 5 | C1-C2-C3-C4 50°; C4-C5-O6-H24 -55°; C10-C11-N12-O13 119° | 1.88 |